**Calculated effects of one substituent (isolated molecules, 298.15 K, from a machine-learned potential, ±2 kJ/mol)**

**Bond dissociation enthalpy**

| substituent | molecule | product | bond dissociation enthalpy (kJ/mol) |
| --- | --- | --- | --- |
| H | Nc1ccccc1 | Nc1[c]cccc1 + [H] | 473.4 |
| acetamido | CC(=O)Nc1cccc(N)c1 | CC(=O)Nc1[c]c(N)ccc1 + [H] | 475.8 |
| silyl | Nc1cccc([SiH3])c1 | Nc1[c]c([SiH3])ccc1 + [H] | 466.9 |
| isopropenyl | C=C(C)c1cccc(N)c1 | C=C(C)c1[c]c(N)ccc1 + [H] | 470.2 |
| isopropyl | CC(C)c1cccc(N)c1 | CC(C)c1[c]c(N)ccc1 + [H] | 470.9 |
| methyl | Cc1cccc(N)c1 | Cc1[c]c(N)ccc1 + [H] | 473.0 |
| carbamoyl | NC(=O)c1cccc(N)c1 | NC(=O)c1[c]c(N)ccc1 + [H] | 469.6 |
| tert-butyl | CC(C)(C)c1cccc(N)c1 | CC(C)(C)c1[c]c(N)ccc1 + [H] | 467.7 |
| hydroxy | Nc1cccc(O)c1 | Nc1[c]c(O)ccc1 + [H] | 478.5 |
| ethynyl | C#Cc1cccc(N)c1 | C#Cc1[c]c(N)ccc1 + [H] | 479.1 |
| amino | Nc1cccc(N)c1 | Nc1[c]c(N)ccc1 + [H] | 476.7 |

| substituent | molecule | product | bond dissociation enthalpy (kJ/mol) |
| --- | --- | --- | --- |
| carboxy | O=C(O)CNC(=O)NC[N+](=O)[O-] | O=C(O)C[N]C(=O)NC[N+](=O)[O-] + [H] | 446.6 |
| carbamoyl | NC(=O)CNC(=O)NC[N+](=O)[O-] | NC(=O)C[N]C(=O)NC[N+](=O)[O-] + [H] | 440.4 |
| methylsulfonyl | CS(=O)(=O)CNC(=O)NC[N+](=O)[O-] | CS(=O)(=O)C[N]C(=O)NC[N+](=O)[O-] + [H] | 448.9 |
| amino | NCNC(=O)NC[N+](=O)[O-] | NC[N]C(=O)NC[N+](=O)[O-] + [H] | 438.4 |
| fluoro | O=C(NCF)NC[N+](=O)[O-] | O=C([N]CF)NC[N+](=O)[O-] + [H] | 445.0 |
| chloro | O=C(NCCl)NC[N+](=O)[O-] | O=C([N]CCl)NC[N+](=O)[O-] + [H] | 446.2 |
| formyl | O=CCNC(=O)NC[N+](=O)[O-] | O=CC[N]C(=O)NC[N+](=O)[O-] + [H] | 447.3 |
| H | CNC(=O)NC[N+](=O)[O-] | C[N]C(=O)NC[N+](=O)[O-] + [H] | 433.4 |
| nitro | O=C(NC[N+](=O)[O-])NC[N+](=O)[O-] | O=C([N]C[N+](=O)[O-])NC[N+](=O)[O-] + [H] | 455.9 |
| trifluoromethyl | O=C(NC[N+](=O)[O-])NCC(F)(F)F | O=C([N]CC(F)(F)F)NC[N+](=O)[O-] + [H] | 440.7 |
| hydroxymethyl | O=C(NCCO)NC[N+](=O)[O-] | O=C([N]CCO)NC[N+](=O)[O-] + [H] | 443.5 |
| ethyl | CCCNC(=O)NC[N+](=O)[O-] | CCC[N]C(=O)NC[N+](=O)[O-] + [H] | 435.1 |

**Deprotonation enthalpy**

| substituent | molecule | product | deprotonation enthalpy (kJ/mol) |
| --- | --- | --- | --- |
| allyl | C=CCc1ccc(C#CC)[nH]1 | C=CCc1ccc(C#CC)[n-]1 | 1472.2 |
| nitro | CC#Cc1ccc([N+](=O)[O-])[nH]1 | CC#Cc1ccc([N+](=O)[O-])[n-]1 | 1394.2 |
| trimethylsilyl | CC#Cc1ccc([Si](C)(C)C)[nH]1 | CC#Cc1ccc([Si](C)(C)C)[n-]1 | 1464.3 |
| oxiranyl | CC#Cc1ccc(C2CO2)[nH]1 | CC#Cc1ccc(C2CO2)[n-]1 | 1457.3 |
| ethyl | CC#Cc1ccc(CC)[nH]1 | CC#Cc1ccc(CC)[n-]1 | 1475.5 |
| H | CC#Cc1ccc[nH]1 | CC#Cc1ccc[n-]1 | 1478.9 |